Calculated conformers (gas phase, atoms numbered as in the SMILES, hydrogens last, machine-learned potential, ±0.1 kcal/mol)

CSCC(=O)SCC(F)F:

conformer: shape, relative energy (kcal/mol)
1: C1-S2-C3-C4 71°; S2-C3-C4-O5 -84°; C3-C4-S6-C7 -177°; C4-S6-C7-C8 80°; S6-C7-C8-F9 -177°, 0.00
2: C1-S2-C3-C4 71°; S2-C3-C4-O5 -83°; C3-C4-S6-C7 -176°; C4-S6-C7-C8 -79°; S6-C7-C8-F9 -66°, 0.01
3: C1-S2-C3-C4 69°; S2-C3-C4-O5 -7°; C3-C4-S6-C7 -180°; C4-S6-C7-C8 -80°; S6-C7-C8-F9 -65°, 1.56
4: C1-S2-C3-C4 61°; S2-C3-C4-O5 45°; C3-C4-S6-C7 -179°; C4-S6-C7-C8 79°; S6-C7-C8-F9 -178°, 1.57

CSCC(=O)SCCO:

1: C1-S2-C3-C4 -69°; S2-C3-C4-O5 85°; C3-C4-S6-C7 173°; C4-S6-C7-C8 -80°; S6-C7-C8-O9 -61°, 0.00
2: C1-S2-C3-C4 69°; S2-C3-C4-O5 -85°; C3-C4-S6-C7 -176°; C4-S6-C7-C8 81°; S6-C7-C8-O9 178°, 1.61
3: C1-S2-C3-C4 -70°; S2-C3-C4-O5 83°; C3-C4-S6-C7 176°; C4-S6-C7-C8 81°; S6-C7-C8-O9 176°, 1.80
4: C1-S2-C3-C4 -62°; S2-C3-C4-O5 -60°; C3-C4-S6-C7 -178°; C4-S6-C7-C8 81°; S6-C7-C8-O9 62°, 1.82
5: C1-S2-C3-C4 66°; S2-C3-C4-O5 7°; C3-C4-S6-C7 -179°; C4-S6-C7-C8 -82°; S6-C7-C8-O9 -62°, 2.00

CSCC(=O)SCc1ccc(C)cc1:

1: C1-S2-C3-C4 61°; S2-C3-C4-O5 -94°; C3-C4-S6-C7 -168°; C4-S6-C7-C8 75°; S6-C7-C8-C9 -111°, 0.00
2: C1-S2-C3-C4 67°; S2-C3-C4-O5 -86°; C3-C4-S6-C7 -173°; C4-S6-C7-C8 89°; S6-C7-C8-C9 -90°, 0.06
3: C1-S2-C3-C4 -59°; S2-C3-C4-O5 -66°; C3-C4-S6-C7 -169°; C4-S6-C7-C8 82°; S6-C7-C8-C9 -98°, 0.63
4: C1-S2-C3-C4 -69°; S2-C3-C4-O5 85°; C3-C4-S6-C7 176°; C4-S6-C7-C8 -179°; S6-C7-C8-C9 -93°, 0.95
5: C1-S2-C3-C4 -60°; S2-C3-C4-O5 -44°; C3-C4-S6-C7 177°; C4-S6-C7-C8 178°; S6-C7-C8-C9 -86°, 2.35